## Calculated reaction thermochemistry (isolated molecules, 298.15 K, ±3 kJ/mol)

reaction	heat of reaction (kJ/mol)	ΔG (kJ/mol)
O=C(O)CC1OC1B(O)O + chlorine, ClCl → O=C(O)C(Cl)C1OC1B(O)O + hydrogen chloride, Cl	-103.1	-100.7
O=C(O)CC1OC1B(O)O + methylamine, CN → CNC(=O)CC1OC1B(O)O + water, O	-36.4	-33.7
O=C(O)CC1OC1B(O)O + methanol, CO → COC(=O)CC1OC1B(O)O + water, O	-21.3	-16.0
O=C(O)CC1OC1B(O)O + water, O → O=C(O)CC(O)C(O)B(O)O	-92.0	-44.7
O=C(O)CC1OC1B(O)O + methane, C → CCC1OC1B(O)O + formic acid, O=CO	31.4	23.5
O=C(O)CC1OC1B(O)O + chlorine, ClCl → O=C(O)CC1OC1(Cl)B(O)O + hydrogen chloride, Cl	-126.0	-123.5
O=C(O)CC1OC1B(O)O → CC1OC1B(O)O + carbon dioxide, O=C=O	-37.4	-81.1
O=C(O)CC1OC1B(O)O + methane, C → acetic acid, CC(=O)O + CC1OC1B(O)O	0.6	-9.6